## Effects of one substituent (computed, isolated molecules, 298.15 K, from a machine-learned potential, ±1.9 kJ/mol)

### Bond dissociation enthalpy

substituent: molecule | product | bond dissociation enthalpy (kJ/mol)
4-methylphenyl: Cc1ccc(C2C=CC=CC=C2)cc1 | Cc1ccc(C2[C]=CC=CC=C2)cc1 + [H] | 449
isopropenyl: C=C(C)C1C=CC=CC=C1 | C=C(C)C1[C]=CC=CC=C1 + [H] | 449
acetyl: CC(=O)C1C=CC=CC=C1 | CC(=O)C1[C]=CC=CC=C1 + [H] | 458
allyl: C=CCC1C=CC=CC=C1 | C=CCC1[C]=CC=CC=C1 + [H] | 459
methoxycarbonyl: COC(=O)C1C=CC=CC=C1 | COC(=O)C1[C]=CC=CC=C1 + [H] | 462

### Deprotonation enthalpy

substituent: molecule | product | deprotonation enthalpy (kJ/mol)
nitro: CC(=O)C(O)[N+](=O)[O-] | [CH2-]C(=O)C(O)[N+](=O)[O-] | 1424
hydroxy: CC(=O)C(O)O | [CH2-]C(=O)C(O)O | 1478
fluoromethyl: CC(=O)C(O)CF | [CH2-]C(=O)C(O)CF | 1482
dimethylphosphino: CC(=O)C(O)P(C)C | [CH2-]C(=O)C(O)P(C)C | 1483
methyl: CC(=O)C(C)O | [CH2-]C(=O)C(C)O | 1499

### Proton affinity

substituent: molecule | product | proton affinity (kJ/mol)
cyano: C#CCC(O)CC#N | C#CCC([OH2+])CC#N | 768
fluoro: C#CCC(O)CF | C#CCC([OH2+])CF | 787
vinyl: C#CCC(O)CC=C | C#CCC([OH2+])CC=C | 826
tert-butyl: C#CCC(O)CC(C)(C)C | C#CCC([OH2+])CC(C)(C)C | 827
formyl: C#CCC(O)CC=O | C#CCC([OH2+])CC=O | 839